## Computed deprotonation enthalpies of [SiH3]c1c[nH]c2ccccc12 (isolated molecules, 298.15 K, ±0.5 kcal/mol)

ion formed,atom,deprotonation enthalpy (kcal/mol)
[SiH3]c1c[n-]c2ccccc12,N,342.5